**Isomers, computed (gas phase, 298.15 K)**

C10H11ClO (±0.02 eV)

| isomer | ΔH relative to the lowest isomer listed (eV) |
| --- | --- |
| CC(=O)CCc1ccc(Cl)cc1 | 0.000 |
| O=CCC[C@H](Cl)c1ccccc1 | 0.260 |
| Cc1ccc(C[C@H](Cl)C=O)cc1 | 0.296 |
| COC/C=C/c1ccc(Cl)cc1 | 1.197 |
| C#CCCC[C@H](Cl)c1ccco1 | 2.446 |

C14H16O3 (±0.012 eV)

| isomer | ΔH relative to the lowest isomer listed (eV) |
| --- | --- |
| C=CO[C@H](/C=C/c1ccc(C)cc1)C(=O)OC | 0.000 |
| C=CO[C@H](/C=C\c1ccc(C)cc1)C(=O)OC | 0.062 |

C8H11NO4 (±0.01 eV)

| isomer | ΔH relative to the lowest isomer listed (eV) |
| --- | --- |
| CC(=O)OC/C=C/C(=O)CC(N)=O | 0.000 |
| CC(=O)OC/C=C\C(=O)CC(N)=O | 0.052 |

C7H11NO3S (±0.02 eV)

| isomer | ΔH relative to the lowest isomer listed (eV) |
| --- | --- |
| CC(=O)CCC(=S)OCC(N)=O | 0.000 |
| C=C[C@H](NC(C)=O)OC(=O)CS | 0.290 |
| C[C@H](C[S@@](C)=O)OC(=O)CC#N | 1.014 |
| CS(=O)(=O)[C@H]1CCC[C@H](C#N)O1 | 1.217 |
| C[S@](=O)CC(=O)C[C@@H](O)CC#N | 1.299 |
| C=C[C@H](C=O)N/C=C/S(C)(=O)=O | 2.118 |
| CS[C@H]1C[C@H]([N+](=O)[O-])CCC1=O | 2.793 |
| C=C(C)/C=N/OC(=O)C[S@](C)=O | 2.974 |